Computed conformers (isolated molecules, atoms numbered as in the SMILES, hydrogens last, ±0.4 kJ/mol)

CN(CCN)C(=O)CCC(=O)O:

conformer,shape,ΔE (kJ/mol)
1,C1-N2-C3-C4 65°; N2-C3-C4-N5 49°; C3-C4-N5-H20 176°; C1-N2-C6-O7 -169°; N2-C6-C8-C9 -177°; hydrogen bond O12-H···O7 1.73 Å,0.0
2,C1-N2-C3-C4 92°; N2-C3-C4-N5 -61°; C3-C4-N5-H20 -76°; C1-N2-C6-O7 -174°; N2-C6-C8-C9 -174°; hydrogen bond O12-H···O7 1.73 Å,1.9
3,C1-N2-C3-C4 -65°; N2-C3-C4-N5 -48°; C3-C4-N5-H20 -51°; C1-N2-C6-O7 166°; N2-C6-C8-C9 -176°,2.3
4,C1-N2-C3-C4 81°; N2-C3-C4-N5 60°; C3-C4-N5-H20 50°; C1-N2-C6-O7 -179°; N2-C6-C8-C9 -176°; hydrogen bond O12-H···O7 1.74 Å,6.1
5,C1-N2-C3-C4 -94°; N2-C3-C4-N5 179°; C3-C4-N5-H20 71°; C1-N2-C6-O7 179°; N2-C6-C8-C9 178°; hydrogen bond O12-H···O7 1.74 Å,6.3

NS(=O)(=O)[C@@H](O)Cn1nnc(O)n1:

conformer,shape,ΔE (kJ/mol)
1,H14-N1-S2-O3 14°; N1-S2-C5-O6 61°; S2-C5-O6-H17 82°; S2-C5-C7-N8 -64°; C5-C7-N8-N9 123°; hydrogen bond O6-H···N13 2.00 Å,0.0
2,H14-N1-S2-O3 18°; N1-S2-C5-O6 -77°; S2-C5-O6-H17 -43°; S2-C5-C7-N8 55°; C5-C7-N8-N9 81°; hydrogen bond O6-H···O3 2.25 Å,0.2
3,H14-N1-S2-O3 -13°; N1-S2-C5-O6 -170°; S2-C5-O6-H17 74°; S2-C5-C7-N8 -55°; C5-C7-N8-N9 107°; hydrogen bond O6-H···N13 2.21 Å,1.8
4,H14-N1-S2-O3 14°; N1-S2-C5-O6 -76°; S2-C5-O6-H17 -44°; S2-C5-C7-N8 55°; C5-C7-N8-N9 -102°; hydrogen bond O6-H···O3 2.27 Å,3.2
5,H14-N1-S2-O3 -8°; N1-S2-C5-O6 -66°; S2-C5-O6-H17 -61°; S2-C5-C7-N8 173°; C5-C7-N8-N9 119°,4.2

O=C(O)C[C@H]1CC[C@H](c2ccccc2)CC1:

conformer,shape,ΔE (kJ/mol)
1,O1-C2-O3-H17 1°; O1-C2-C4-C5 18°; C2-C4-C5-C6 68°; C7-C8-C9-C10 116°; C4 on C5 equatorial; C9 on C8 equatorial,0.0
2,O1-C2-O3-H17 0°; O1-C2-C4-C5 -113°; C2-C4-C5-C6 59°; C7-C8-C9-C10 120°; C4 on C5 equatorial; C9 on C8 equatorial,1.9
3,O1-C2-O3-H17 0°; O1-C2-C4-C5 -3°; C2-C4-C5-C6 -62°; C7-C8-C9-C10 -56°; C4 on C5 equatorial; C9 on C8 equatorial,5.2
4,O1-C2-O3-H17 0°; O1-C2-C4-C5 -79°; C2-C4-C5-C6 -59°; C7-C8-C9-C10 -63°; C4 on C5 equatorial; C9 on C8 equatorial,5.8

CP(C)CBr:

conformer,shape,ΔE (kJ/mol)
1,C1-P2-C4-Br5 -52°,0.0
2,C1-P2-C4-Br5 -173°,7.3